Geometry and vibrations of CC(=O)O[C@@H](CC(C)C)C(C)(C)C, C11H22O2, calculated (gas phase, Å, at the energy minimum)

Harmonic vibrations (cm^-1): 30, 46, 49, 62, 81, 96, 128, 186, 222, 239, 246, 254, 261, 273, 287, 302, 313, 355, 384, 392, 415, 425, 495, 534, 549, 607, 646, 788, 826, 851, 929, 937, 943, 954, 954, 962, 976, 985, 994, 1036, 1050, 1056, 1070, 1103, 1156, 1175, 1204, 1236, 1260, 1281, 1288, 1298, 1322, 1368, 1377, 1381, 1402, 1402, 1408, 1412, 1418, 1426, 1433, 1478, 1479, 1486, 1488, 1494, 1495, 1497, 1502, 1512, 1512, 1516, 1524, 1529, 1792, 3023, 3024, 3028, 3029, 3031, 3034, 3038, 3063, 3079, 3094, 3098, 3100, 3103, 3106, 3110, 3110, 3114, 3117, 3120, 3122, 3138, 3179
Zero-point energy: 8.598 eV
Entropy at 298.15 K (vibrations below 60 cm^-1 counted as 60): 537.2 J/(mol K)
Rotational constants (GHz): 0.803, 0.661, 0.460

35
CC(=O)O[C@@H](CC(C)C)C(C)(C)C C11H22O2
H 1.29 2.85 -1.00
O -1.97 0.18 -1.91
C 0.78 -2.32 1.12
H -0.97 2.01 0.88
H 2.86 -0.97 -0.02
C 0.80 -1.66 -0.26
C 2.25 -1.51 -0.74
C 0.70 3.02 1.73
H 1.18 -3.33 1.05
H 2.69 -2.50 -0.88
C 0.05 -2.54 -1.26
H 1.77 3.17 1.54
H 0.60 2.58 2.72
C 0.23 2.78 -0.72
O -1.25 -0.43 0.14
H 2.30 -0.99 -1.70
H 1.38 -1.77 1.84
H -0.18 3.78 -0.71
H 0.67 0.36 1.73
H -0.98 -2.72 -0.94
C 0.14 -0.27 -0.25
H 0.16 0.12 -1.26
H 0.03 -2.09 -2.25
H -3.70 0.31 0.64
C -3.56 -0.37 -0.20
H -0.29 2.22 -1.49
H 1.80 0.85 0.48
H -3.65 -1.38 0.19
H -0.24 -2.38 1.50
H -4.31 -0.19 -0.96
C -2.19 -0.17 -0.78
C 0.09 2.13 0.65
C 0.74 0.74 0.71
H 0.23 4.00 1.74
H 0.55 -3.51 -1.34